Geometry (computed, isolated molecules, Å, at the energy minimum)

C[Si](C)(C)c1ccc(F)cc1, C9H13FSi

24
C[Si](C)(C)c1ccc(F)cc1 C9H13FSi
H -0.7851 -3.3764 -0.1193
C -0.1519 0.5672 0.1435
C -0.9576 3.1669 0.7355
C 0.1373 2.6419 1.3940
H 1.3870 0.9293 1.6055
H -0.0868 -1.0112 -2.7021
H -1.3291 -2.2909 1.1634
H 0.6617 3.2401 2.1243
H 1.0707 -2.2983 -2.3702
C -1.6674 2.4474 -0.2092
C 0.7737 -1.2864 -2.0901
C -1.2547 1.1516 -0.4953
H -1.9346 -2.0901 -0.4786
C 1.8590 -1.6461 0.7486
C -1.0517 -2.3435 0.1100
H -1.8110 0.5887 -1.2354
H 1.6443 -1.6053 1.8174
C 0.5295 1.3413 1.0894
H 2.1751 -2.6637 0.5142
Si 0.3641 -1.1857 -0.2703
H 2.7018 -0.9838 0.5470
F -1.3480 4.4198 1.0219
H -2.5175 2.8987 -0.6990
H 1.5912 -0.6111 -2.3450

Rotational constants (GHz): 2.049, 0.498, 0.458

C[C@@H]1CC[C@@H](C(C)(C)C)[C@@](C)(SC(=O)OC(=O)c2nnsn2)C1, C15H23N3O3S2

46
C[C@@H]1CC[C@@H](C(C)(C)C)[C@@](C)(SC(=O)OC(=O)c2nnsn2)C1 C15H23N3O3S2
S 0.3243 -1.1105 0.3562
S -0.3510 -7.5407 -0.2838
H 2.6232 0.3238 1.3127
H -1.9070 0.5338 0.1942
C 1.0528 1.2419 3.0355
C 0.1575 -3.9440 -1.3985
N 0.2389 -6.0526 -0.1093
H -0.8089 3.0318 3.7526
C 0.8211 0.8687 -1.5455
N -0.9383 -6.0458 -2.0843
H -1.1029 -0.4304 2.5123
C -1.4517 1.8260 -1.4427
H 2.6082 1.8321 0.3942
H 1.3516 0.2027 2.9072
C -0.6332 2.9898 2.6770
H -1.0746 2.8411 -1.6124
C -1.3134 0.6059 2.7733
C -0.2292 1.5666 2.2678
C -0.0800 1.5714 0.7040
H -0.9786 -0.1659 -2.0497
C 0.9002 0.5980 -0.0298
H -1.5441 3.3215 2.1803
H -1.3537 0.6664 3.8619
H 1.4882 0.1766 -2.0576
O -0.2325 -3.3099 -2.3330
C -0.1725 -5.3804 -1.1663
C 1.3608 -2.1243 -0.5976
C -1.4703 1.5246 0.0469
O 0.9400 -3.4689 -0.4049
H -1.4603 1.1145 -4.1246
H 1.8798 1.8877 2.7445
H -0.0504 2.1336 -3.8289
H 0.8685 1.3993 4.0994
C -0.4730 1.1404 -3.6632
C -0.5607 0.8384 -2.1753
H 0.3581 2.5483 0.4594
H 0.1613 3.6986 2.4381
H 2.9988 0.3063 -0.4033
H -2.4678 1.7927 -1.8413
H 1.2440 1.8715 -1.6885
H -2.3013 0.8608 2.3950
H -2.1293 2.2280 0.5546
O 2.3021 -1.8787 -1.2789
C 2.3728 0.7669 0.3569
N -1.1261 -7.2720 -1.7300
H 0.1585 0.4144 -4.1748

Rotational constants (GHz): 0.398, 0.111, 0.101

C[C@@H]1CC[C@@H](C(C)(C)C)[C@](C)(SC(=O)OC(=O)c2nnsn2)C1, C15H23N3O3S2

46
C[C@@H]1CC[C@@H](C(C)(C)C)[C@](C)(SC(=O)OC(=O)c2nnsn2)C1 C15H23N3O3S2
H 2.5296 -0.8600 1.4565
S -5.1159 5.7446 -1.5297
C -1.9066 1.4475 0.3694
N -3.6897 6.5622 -1.7796
C 1.8948 0.0746 -0.8736
H -1.4551 -2.4386 -1.4231
C -0.5071 -0.9518 -0.1827
H -2.1653 -1.9014 0.8175
O -0.9769 3.6910 -0.6564
H -0.2537 -3.9572 3.4070
C 2.6889 -1.1387 -1.3646
H 0.5988 0.1921 -2.6532
C -3.1527 4.5808 -1.0107
H -1.8128 -3.1710 3.1375
C -1.1481 -1.5867 1.0592
H 3.4677 -0.8044 -2.0519
C -0.4615 -2.0057 -1.2973
C -0.3445 -2.7833 1.5861
H -1.2232 -0.8312 1.8411
H -0.1464 -1.5957 -2.2524
O -2.7897 2.4510 -0.1156
C -0.7337 -3.0524 3.0342
C 2.8894 1.0699 -0.2560
H 3.4369 0.6540 0.5877
H 0.7526 1.7022 -1.7590
H -0.4283 -2.2199 3.6709
N -2.7049 5.7959 -1.4519
H 2.0903 1.1122 -2.7457
C 0.8388 -0.2638 0.2225
S -1.7029 0.2713 -0.8866
C 1.2859 0.8054 -2.0750
H 3.6220 1.3664 -1.0075
O -1.4791 1.5034 1.4774
H 2.0701 -1.8572 -1.8979
C 1.1640 -2.5174 1.4491
N -4.4556 4.3800 -0.9873
H 0.5427 0.7091 0.6155
C -2.1614 3.5517 -0.5819
H 1.6939 -2.9828 2.2825
C 1.4547 -1.0221 1.4293
H 2.3722 1.9690 0.0821
H 1.0641 -0.5829 2.3500
H 3.1812 -1.6568 -0.5412
H 0.2211 -2.8082 -1.0336
H 1.5581 -2.9793 0.5431
H -0.6028 -3.6657 0.9961

Rotational constants (GHz): 0.469, 0.107, 0.096

C[C@@H]1CC[C@H](C(C)(C)C)[C@@](C)(SC(=O)OC(=O)c2nnsn2)C1, C15H23N3O3S2

46
C[C@@H]1CC[C@H](C(C)(C)C)[C@@](C)(SC(=O)OC(=O)c2nnsn2)C1 C15H23N3O3S2
H 0.3369 -2.0176 1.1103
N 5.7403 -3.4874 -4.4013
H -2.1361 0.5735 2.1696
H 2.0340 -1.8869 2.9834
S 4.6694 -3.0114 -5.5808
H 0.4830 1.6965 3.2032
H 0.6109 -1.6738 4.0068
H -3.5271 0.9964 -0.5699
C 0.7150 -0.2835 2.3599
C -1.2825 1.2421 2.0376
C -1.3002 2.0239 -1.8260
H -1.8522 4.2775 -0.6011
C 0.9446 -1.9861 -1.4454
S 0.7052 -0.3113 -1.0535
H -1.0495 -1.4358 1.9948
C 1.3703 -1.1453 3.4273
H 1.9533 -0.5363 4.1189
O 3.3860 -3.0447 -1.0579
C -0.1426 0.8312 2.9742
H -2.2121 -0.6164 -1.3105
H -0.2627 3.7722 -0.0283
H -1.8689 2.7636 -2.3919
H -1.7064 -2.0751 -0.4546
H -3.4957 2.0450 0.8486
H 0.1816 1.6231 0.5508
C -1.8980 -1.0099 -0.3483
C -0.8296 1.1955 0.5709
H -1.5191 1.0461 -2.2476
C 3.8983 -2.8887 -3.3742
H -0.5594 0.4838 3.9230
H -0.2408 2.2275 -1.9863
N 3.4565 -2.6360 -4.5908
C -1.6694 2.1392 -0.3448
H 1.5072 0.1669 1.7540
H -1.6361 2.2359 2.3019
H -1.6378 3.8140 1.0795
N 5.1744 -3.3656 -3.2481
O 1.9231 -2.0347 -2.4656
H -3.6947 2.7342 -0.7572
C 3.0660 -2.6922 -2.1510
H -2.7155 -0.8842 0.3626
O 0.4155 -2.9741 -1.0481
C -3.1822 1.9549 -0.1913
C -1.3336 3.5827 0.0602
C -0.1654 -1.1087 1.4369
C -0.6538 -0.3203 0.1998

Rotational constants (GHz): 0.435, 0.101, 0.090